Computed forces (±0.9 kJ/mol/Å), one bond to hydrogen stretched or pressed. Atoms in the order of the SMILES, hydrogens last

molecule	bond	relaxed length (Å)	length (Å)	force on H, away from its neighbour (kJ/mol/Å)	energy above the relaxed shape (kJ/mol)
COC(=O)C[C@@H](Br)CCO	C6–H16	1.086	1.195	-259.5	15.6
CO[C@@](O)(C[SiH3])B(O)O	Si6–H16	1.475	1.770	-278.2	50.8
CN(C)CSCF	C4–H15	1.100	1.320	-345.2	47.3
O=C1N[C@@H]([N+](=O)[O-])[C@@H]1B(O)O	O10–H15	0.962	1.252	-548.8	110.5
CN(C)C(=O)/C=C\[C@@H](O)C1CCC1	C1–H16	1.084	1.409	-452.1	99.0
CC#CCC(=O)O[C@@H](C)Cc1ccc(N)cc1	C12–H29	1.081	0.995	374.8	15.0
C=C(C)C[C@@](N)(C#N)CO	N6–H19	1.012	1.214	-460.4	57.8